**Computed electron affinities of radicals (isolated molecules, 298.15 K, ±0.5 kcal/mol)**

{"radical": "CSc1cccc([N]CS)c1", "anion": "CSc1cccc([N-]CS)c1", "electron_affinity_kcal_per_mol": 51.1}
{"radical": "CSc1cccc(NC[S])c1", "anion": "CSc1cccc(NC[S-])c1", "electron_affinity_kcal_per_mol": 58.4}
{"radical": "N#C[CH]OCc1ccco1", "anion": "N#C[CH-]OCc1ccco1", "electron_affinity_kcal_per_mol": 29.7}
{"radical": "[C]#CCC=Cc1cccc(F)c1", "anion": "[C-]#CCC=Cc1cccc(F)c1", "electron_affinity_kcal_per_mol": 73.2}